Computed tautomers (gas phase, 298.15 K, from a machine-learned potential, ±3 kJ/mol)

tautomer A	tautomer B	ΔH (A to B) (kJ/mol)	ΔG (A to B) (kJ/mol)
C=C(O)N(C(=O)N1CCCOC1)c1cc[nH]c1C(=O)O	CC(=O)N(C(=O)N1CCCOC1)c1cc[nH]c1C(=O)O	-87.3	-91.2
C=C(O)N(C(=O)N1CCCOC1)C1=CC=NC1=C(O)O	CC(=O)N(C(=O)N1CCCOC1)c1cc[nH]c1C(=O)O	-179.3	-184.7
CC(=O)N(C(=O)N1CCCOC1)C1=CC=NC1C(=O)O	CC(=O)N(C(=O)N1CCCOC1)c1cc[nH]c1C(=O)O	-68.7	-69.4
CC(=O)N(C(=O)N1CCCOC1)C1=CC=NC1=C(O)O	CC(=O)N(C(=O)N1CCCOC1)c1cc[nH]c1C(=O)O	-90.2	-92.9
CC(=O)N(C(O)=Nc1ncns1)c1cnccn1	CC(=O)N(C(=O)Nc1ncns1)c1cnccn1	-57.6	-57.5
C=C(O)N(C(=O)N=c1[nH]cns1)c1cnccn1	CC(=O)N(C(=O)Nc1ncns1)c1cnccn1	-113.5	-114.5
CC(=O)N(C(=O)N=c1nc[nH]s1)c1cnccn1	CC(=O)N(C(=O)Nc1ncns1)c1cnccn1	-83.9	-83.8
C=C(O)N(C(O)=Nc1ncns1)c1cnccn1	CC(=O)N(C(=O)Nc1ncns1)c1cnccn1	-122.4	-124.3
C=C(O)N(C(C)CNO)C1(C(F)(F)F)OC1S(N)(=O)=O	CC(=O)N(C(C)CNO)C1(C(F)(F)F)OC1S(N)(=O)=O	-133.1	-125.8
C=C(O)N(C)C1CNC2OOCC21	CC(=O)N(C)C1CNC2OOCC21	-104.2	-105.3